Reaction enthalpies from bond strengths (computed, gas phase, 298.15 K, bond dissociation enthalpies in kJ/mol, ±3 kJ/mol)

COC1C(=O)NC(=O)C1OC(F)(F)F + N → NC1C(=O)NC(=O)C1OC(F)(F)F + CO; broken C-O in COC1C(=O)NC(=O)C1OC(F)(F)F 337, N-H in N 449; formed C-N in NC1C(=O)NC(=O)C1OC(F)(F)F 353, O-H in CO 438; ΔH 786 - 791 = -5 kJ/mol